Enthalpies of isomers (computed, gas phase, 298.15 K, machine-learned potential, ±0.2 kcal/mol):

C9H14ClNO:

isomer,relative enthalpy (kcal/mol)
C=C[C@@H](CCl)C[C@@H](C=C)C(N)=O,0.5
C=C[C@@H](CCl)C[C@H](C=C)C(N)=O,0.0

C6H10F3N:

isomer,relative enthalpy (kcal/mol)
CCN(C)/C=C\C(F)(F)F,5.1
CCN(C)/C=C/C(F)(F)F,0.0